## Conformers (calculated, isolated molecules, atoms numbered as in the SMILES, hydrogens last, ±0.1 kcal/mol)

### N/C=C/[C@@H]1NCc2[nH]nnc2[C@H]1CO

conformer	shape	relative energy (kcal/mol)
1	H15-N1-C2-C3 -18°; C2-C3-C4-N5 118°; C11-C12-C13-O14 -68°; C12-C13-O14-H27 56°; hydrogen bond O14-H···N10 2.10 Å	0.00
2	H15-N1-C2-C3 -18°; C2-C3-C4-N5 -19°; C11-C12-C13-O14 -66°; C12-C13-O14-H27 55°; hydrogen bond O14-H···N10 2.08 Å	0.20
3	H15-N1-C2-C3 -149°; C2-C3-C4-N5 -117°; C11-C12-C13-O14 -65°; C12-C13-O14-H27 55°; hydrogen bond O14-H···N10 2.09 Å	0.40
4	H15-N1-C2-C3 19°; C2-C3-C4-N5 122°; C11-C12-C13-O14 59°; C12-C13-O14-H27 -73°; hydrogen bond N5-H···O14 2.30 Å	1.12
5	H15-N1-C2-C3 19°; C2-C3-C4-N5 122°; C11-C12-C13-O14 66°; C12-C13-O14-H27 -172°; hydrogen bond N5-H···O14 2.18 Å	1.74

### N/C=C\[C@@H]1NCc2[nH]nnc2[C@@H]1CO

conformer	shape	relative energy (kcal/mol)
1	H15-N1-C2-C3 27°; C2-C3-C4-N5 -55°; C11-C12-C13-O14 67°; C12-C13-O14-H27 -61°; hydrogen bond N1-H···N5 2.20 Å; hydrogen bond O14-H···N10 2.15 Å	0.00
2	H15-N1-C2-C3 25°; C2-C3-C4-N5 -50°; C11-C12-C13-O14 -41°; C12-C13-O14-H27 66°; hydrogen bond N1-H···N5 2.17 Å; hydrogen bond O14-H···N10 2.22 Å	1.37
3	H15-N1-C2-C3 158°; C2-C3-C4-N5 -43°; C11-C12-C13-O14 -64°; C12-C13-O14-H27 176°; hydrogen bond N1-H···N5 2.12 Å; hydrogen bond N5-H···O14 2.15 Å	1.62
4	H15-N1-C2-C3 -35°; C2-C3-C4-N5 -138°; C11-C12-C13-O14 177°; C12-C13-O14-H27 -69°; hydrogen bond N1-H···O14 2.04 Å	2.43
5	H15-N1-C2-C3 22°; C2-C3-C4-N5 -156°; C11-C12-C13-O14 -66°; C12-C13-O14-H27 173°; hydrogen bond N5-H···O14 2.18 Å	3.70

### N/C=C\[C@@H]1NCc2[nH]nnc2[C@H]1CO

conformer	shape	relative energy (kcal/mol)
1	H15-N1-C2-C3 -164°; C2-C3-C4-N5 -144°; C11-C12-C13-O14 60°; C12-C13-O14-H27 -70°; hydrogen bond N1-H···O14 2.12 Å	0.00
2	H15-N1-C2-C3 -28°; C2-C3-C4-N5 -141°; C11-C12-C13-O14 60°; C12-C13-O14-H27 -71°; hydrogen bond N1-H···O14 2.10 Å	1.22
3	H15-N1-C2-C3 160°; C2-C3-C4-N5 -50°; C11-C12-C13-O14 66°; C12-C13-O14-H27 -171°; hydrogen bond N1-H···N5 2.15 Å; hydrogen bond N5-H···O14 2.15 Å	1.48
4	H15-N1-C2-C3 161°; C2-C3-C4-N5 -51°; C11-C12-C13-O14 -63°; C12-C13-O14-H27 42°; hydrogen bond N1-H···N5 2.18 Å; hydrogen bond O14-H···N10 2.19 Å	1.50
5	H15-N1-C2-C3 -26°; C2-C3-C4-N5 -136°; C11-C12-C13-O14 -65°; C12-C13-O14-H27 54°; hydrogen bond O14-H···N10 2.10 Å	2.24

### NCC#CN(CCO)S(=O)(=O)c1nnc(OC(F)(F)F)s1

conformer	shape	relative energy (kcal/mol)
1	H22-N1-C2-C3 58°; C4-N5-C6-C7 47°; N5-C6-C7-O8 58°; C6-C7-O8-H30 62°; C4-N5-S9-O10 31°	0.00
2	H22-N1-C2-C3 179°; C4-N5-C6-C7 -89°; N5-C6-C7-O8 60°; C6-C7-O8-H30 -89°; C4-N5-S9-O10 -54°; hydrogen bond O8-H···N13 2.09 Å	0.20
3	H22-N1-C2-C3 59°; C4-N5-C6-C7 65°; N5-C6-C7-O8 64°; C6-C7-O8-H30 -57°; C4-N5-S9-O10 -179°	0.66
4	H22-N1-C2-C3 58°; C4-N5-C6-C7 -89°; N5-C6-C7-O8 -56°; C6-C7-O8-H30 -36°; C4-N5-S9-O10 169°; hydrogen bond O8-H···O10 2.29 Å	1.40
5	H22-N1-C2-C3 -179°; C4-N5-C6-C7 102°; N5-C6-C7-O8 77°; C6-C7-O8-H30 -34°; C4-N5-S9-O10 -170°; hydrogen bond O8-H···O10 2.12 Å	2.86